**Computed reaction enthalpies from bond strengths (gas phase, 298.15 K, bond dissociation enthalpies in kcal/mol, from a machine-learned potential, ±0.5 kcal/mol)**

COC(=O)C=CC(F)(F)F + ammonia (N) -> COC(N)=O + C=CC(F)(F)F: ΔH -4.2 kcal/mol
  broken: C-C in COC(=O)C=CC(F)(F)F 105.6, N-H in ammonia (N) 107.2
  formed: C-N in COC(N)=O 104.2, C-H in C=CC(F)(F)F 112.8

c1nc2cnnnc2s1 + chlorine (ClCl) -> hydrogen chloride (Cl) + Clc1nnnc2scnc12: ΔH -28.1 kcal/mol
  broken: H-C in c1nc2cnnnc2s1 107.6, Cl-Cl in chlorine (ClCl) 57.8
  formed: H-Cl in hydrogen chloride (Cl) 103.0, C-Cl in Clc1nnnc2scnc12 90.5